**Calculated conformers of Nc1nc2c(O)nncc2c2c1CCC2 (isolated molecules, atoms numbered as in the SMILES, hydrogens last, ±0.1 kcal/mol)**

conformer: shape, relative energy (kcal/mol)
1: H16-N1-C2-N3 16°; C4-C5-O6-H18 1°; hydrogen bond O6-H···N3 2.12 Å, 0.00
2: H16-N1-C2-N3 -159°; C4-C5-O6-H18 -180°, 0.67